Computed conformers (isolated molecules, atoms numbered as in the SMILES, hydrogens last, machine-learned potential, ±0.1 kcal/mol)

O=C(CC(=O)C(F)(F)F)B(O)O:

conformer	shape	energy above the lowest (kcal/mol)
1	O1-C2-C3-C4 -119°; C2-C3-C4-O5 18°; C3-C4-C6-F7 -52°; O1-C2-B10-O11 6°; C2-B10-O11-H15 0°	0.00
2	O1-C2-C3-C4 115°; C2-C3-C4-O5 -7°; C3-C4-C6-F7 -119°; O1-C2-B10-O11 -6°; C2-B10-O11-H15 0°	0.91
3	O1-C2-C3-C4 -123°; C2-C3-C4-O5 -63°; C3-C4-C6-F7 -178°; O1-C2-B10-O11 173°; C2-B10-O11-H15 -11°; hydrogen bond O11-H···O5 1.92 Å; hydrogen bond O12-H···O1 2.28 Å	1.55
4	O1-C2-C3-C4 4°; C2-C3-C4-O5 -93°; C3-C4-C6-F7 78°; O1-C2-B10-O11 1°; C2-B10-O11-H15 180°	7.36
5	O1-C2-C3-C4 -131°; C2-C3-C4-O5 -129°; C3-C4-C6-F7 -61°; O1-C2-B10-O11 4°; C2-B10-O11-H15 179°	8.06

N#C[C@H](CCC(=O)O)CC(=O)O:

conformer	shape	energy above the lowest (kcal/mol)
1	C2-C3-C4-C5 61°; C3-C4-C5-C6 70°; C4-C5-C6-O7 5°; C5-C6-O8-H18 -180°; C2-C3-C9-C10 -66°	0.00
2	C2-C3-C4-C5 -59°; C3-C4-C5-C6 -86°; C4-C5-C6-O7 -2°; C5-C6-O8-H18 179°; C2-C3-C9-C10 -170°	0.06
3	C2-C3-C4-C5 51°; C3-C4-C5-C6 64°; C4-C5-C6-O7 -4°; C5-C6-O8-H18 179°; C2-C3-C9-C10 -170°	0.35
4	C2-C3-C4-C5 60°; C3-C4-C5-C6 69°; C4-C5-C6-O7 3°; C5-C6-O8-H18 -180°; C2-C3-C9-C10 -173°	0.53
5	C2-C3-C4-C5 61°; C3-C4-C5-C6 69°; C4-C5-C6-O7 3°; C5-C6-O8-H18 -179°; C2-C3-C9-C10 -58°	0.85

NC[C@H](CCO)N=O:

conformer	shape	energy above the lowest (kcal/mol)
1	H9-N1-C2-C3 177°; N1-C2-C3-C4 -81°; C2-C3-C4-C5 71°; C3-C4-C5-O6 -73°; C4-C5-O6-H18 66°; hydrogen bond O6-H···N1 1.88 Å	0.00
2	H9-N1-C2-C3 75°; N1-C2-C3-C4 48°; C2-C3-C4-C5 57°; C3-C4-C5-O6 55°; C4-C5-O6-H18 177°	1.44
3	H9-N1-C2-C3 -176°; N1-C2-C3-C4 -54°; C2-C3-C4-C5 -44°; C3-C4-C5-O6 84°; C4-C5-O6-H18 -28°; hydrogen bond O6-H···N1 1.94 Å	1.56
4	H9-N1-C2-C3 66°; N1-C2-C3-C4 -58°; C2-C3-C4-C5 -51°; C3-C4-C5-O6 80°; C4-C5-O6-H18 -175°; hydrogen bond N1-H···O6 2.25 Å	2.44
5	H9-N1-C2-C3 79°; N1-C2-C3-C4 -58°; C2-C3-C4-C5 -55°; C3-C4-C5-O6 -70°; C4-C5-O6-H18 49°; hydrogen bond O6-H···N7 2.11 Å	2.94

Cc1cc(CNc2ncns2)cc(C(F)(F)F)c1:

conformer	shape	energy above the lowest (kcal/mol)
1	C3-C4-C5-N6 -88°; C4-C5-N6-C7 80°; C5-N6-C7-N8 15°; C12-C13-C14-F15 -173°	0.00
2	C3-C4-C5-N6 -85°; C4-C5-N6-C7 81°; C5-N6-C7-N8 17°; C12-C13-C14-F15 5°	0.01
3	C3-C4-C5-N6 -43°; C4-C5-N6-C7 -70°; C5-N6-C7-N8 -163°; C12-C13-C14-F15 -162°	0.03
4	C3-C4-C5-N6 74°; C4-C5-N6-C7 -87°; C5-N6-C7-N8 -14°; C12-C13-C14-F15 -87°	0.03
5	C3-C4-C5-N6 -89°; C4-C5-N6-C7 -78°; C5-N6-C7-N8 -17°; C12-C13-C14-F15 24°	0.40

C=C[C@H](OC=N)C(N)=O:

conformer	shape	energy above the lowest (kcal/mol)
1	C1-C2-C3-O4 -116°; C2-C3-O4-C5 149°; C3-O4-C5-N6 7°; C2-C3-C7-N8 -160°; C3-C7-N8-H16 -12°; hydrogen bond N8-H···N6 2.12 Å	0.00
2	C1-C2-C3-O4 -11°; C2-C3-O4-C5 146°; C3-O4-C5-N6 9°; C2-C3-C7-N8 -171°; C3-C7-N8-H16 0°; hydrogen bond N8-H···N6 2.09 Å	0.59
3	C1-C2-C3-O4 135°; C2-C3-O4-C5 157°; C3-O4-C5-N6 3°; C2-C3-C7-N8 96°; C3-C7-N8-H16 -179°	1.03
4	C1-C2-C3-O4 -1°; C2-C3-O4-C5 82°; C3-O4-C5-N6 -8°; C2-C3-C7-N8 120°; C3-C7-N8-H16 -179°	2.09
5	C1-C2-C3-O4 135°; C2-C3-O4-C5 163°; C3-O4-C5-N6 4°; C2-C3-C7-N8 88°; C3-C7-N8-H16 178°	3.17

CC[C@H]1C[C@H](OC)CC[C@H]1Cl:

conformer	shape	energy above the lowest (kcal/mol)
1	C1-C2-C3-C4 -180°; C4-C5-O6-C7 70°; C2 on C3 equatorial; O6 on C5 axial; Cl11 on C10 axial	0.00
2	C1-C2-C3-C4 -180°; C4-C5-O6-C7 168°; C2 on C3 equatorial; O6 on C5 axial; Cl11 on C10 axial	0.01
3	C1-C2-C3-C4 69°; C4-C5-O6-C7 67°; C2 on C3 equatorial; O6 on C5 axial; Cl11 on C10 axial	0.48
4	C1-C2-C3-C4 59°; C4-C5-O6-C7 165°; C2 on C3 axial; O6 on C5 equatorial; Cl11 on C10 equatorial	2.86
5	C1-C2-C3-C4 -43°; C4-C5-O6-C7 71°; C2 on C3 equatorial; O6 on C5 axial; Cl11 on C10 axial	3.15